Calculated interaction energies (isolated molecules, molecules kept rigid in the shapes that they have in contact, zero with the same shapes far apart, machine-learned potential, ±0.4 kJ/mol)

**NC=O (formamide) and ClC(Cl)Cl (chloroform), H···Cl**

distance (Å): energy (kJ/mol)
2.25: -14.3
2.45: -26.5
2.65: -29.3
2.85: -27.7
3.05: -24.4
3.35: -19.0
3.65: -14.3
4.15: -9.0
4.65: -5.8
5.65: -2.7
6.65: -1.5
8.65: -0.6

**F[C@@H]([SiH3])Cl and CNC(C)=O (N-methylacetamide), Si···O**

2.69: -19.0
2.89: -27.6
3.09: -29.8
3.29: -28.5
3.49: -25.7
3.79: -20.7
4.09: -16.2
4.59: -10.6
5.09: -7.0
6.09: -3.3
7.09: -1.8
9.09: -0.6

**CC(=O)OCO and O=c1cc[nH]c(=O)[nH]1 (uracil), H···O**

1.38: -19.9
1.58: -61.4
1.78: -70.2
1.98: -65.6
2.18: -56.5
2.48: -42.6
2.78: -31.3
3.28: -18.9
3.78: -11.9
4.78: -5.3
5.78: -2.7
7.78: -1.0

**O=C(O)CO and Cc1ccccc1 (toluene), H···C**

2.01: -15.4
2.21: -25.0
2.41: -27.3
2.61: -26.0
2.81: -23.3
3.11: -18.7
3.41: -14.6
3.91: -9.5
4.41: -6.3
5.41: -2.9
6.41: -1.4
8.41: -0.5

**OC[C@@H](O)C[SiH3] and CC(N)=O (acetamide), H···O**

1.40: -17.3
1.60: -43.5
1.80: -49.2
2.00: -46.1
2.20: -39.9
2.50: -29.9
2.80: -21.6
3.30: -12.5
3.80: -7.4
4.80: -3.1
5.80: -1.5
7.80: -0.6

**N=CCC1CC1 and N (ammonia), N···H**

1.83: -6.8
2.03: -16.9
2.23: -19.1
2.43: -17.9
2.63: -15.6
2.93: -11.8
3.23: -8.7
3.73: -5.3
4.23: -3.4
5.23: -1.5
6.23: -0.8
8.23: -0.3